Conformers of C=C(O)CCN (computed, gas phase, atoms numbered as in the SMILES, hydrogens last, machine-learned potential, ±0.004 eV):

| conformer | shape | relative energy (eV) |
| --- | --- | --- |
| 1 | C1-C2-O3-H9 166°; C1-C2-C4-C5 -129°; C2-C4-C5-N6 -68°; C4-C5-N6-H14 -74°; hydrogen bond O3-H···N6 1.87 Å | 0.000 |
| 2 | C1-C2-O3-H9 0°; C1-C2-C4-C5 112°; C2-C4-C5-N6 -63°; C4-C5-N6-H14 -60° | 0.127 |
| 3 | C1-C2-O3-H9 1°; C1-C2-C4-C5 -112°; C2-C4-C5-N6 -179°; C4-C5-N6-H14 -57° | 0.161 |
| 4 | C1-C2-O3-H9 -1°; C1-C2-C4-C5 -111°; C2-C4-C5-N6 -71°; C4-C5-N6-H14 53° | 0.167 |